Tautomers (computed, gas phase, 298.15 K, machine-learned potential, ±2 kJ/mol)

tautomer A,tautomer B,ΔH (A to B) (kJ/mol),ΔG (A to B) (kJ/mol)
CN(C)C1=C(O)CCC(O)C1,CN(C)C1CC(O)CCC1=O,-26.0,-22.0
CN(C)C1CC(O)CC=C1O,CN(C)C1CC(O)CCC1=O,-36.6,-34.8
C=C(O)C=Cc1ccc(F)cc1,CC(=O)C=Cc1ccc(F)cc1,-41.9,-44.1
C=CC1=C(O)OC(S)C1,C=CC1CC(S)OC1=O,-71.6,-70.3